## Conformers (computed, isolated molecules, atoms numbered as in the SMILES, hydrogens last, machine-learned potential, ±0.4 kJ/mol)

### O/N=C\c1cc(O)[nH]n1

conformer: shape | energy above the lowest (kJ/mol)
1: H10-O1-N2-C3 180°; N2-C3-C4-C5 0°; C5-C6-O7-H13 -2° | 0.00
2: H10-O1-N2-C3 0°; N2-C3-C4-C5 -180°; C5-C6-O7-H13 1°; hydrogen bond O1-H···N9 1.80 Å | 7.24
3: H10-O1-N2-C3 -180°; N2-C3-C4-C5 1°; C5-C6-O7-H13 180° | 13.55
4: H10-O1-N2-C3 -180°; N2-C3-C4-C5 -180°; C5-C6-O7-H13 1° | 21.34

### CC(=O)N[C@H]1CCCN1

1: C1-C2-N4-C5 176°; C2-N4-C5-C6 78° | 0.00
2: C1-C2-N4-C5 177°; C2-N4-C5-C6 72° | 4.83
3: C1-C2-N4-C5 -176°; C2-N4-C5-C6 -61° | 10.46